## Conformers, calculated (gas phase, atoms numbered as in the SMILES, hydrogens last, from a machine-learned potential, ±0.4 kJ/mol)

### C=C/C=N/OC(F)(F)F

{"conformer": "1", "shape": "C1-C2-C3-N4 180°; C3-N4-O5-C6 180°; N4-O5-C6-F7 61°", "delta_e_kj_per_mol": 0.0}
{"conformer": "2", "shape": "C1-C2-C3-N4 -1°; C3-N4-O5-C6 -179°; N4-O5-C6-F7 61°", "delta_e_kj_per_mol": 13.3}

### C=C/C=N\OC(F)(F)F

{"conformer": "1", "shape": "C1-C2-C3-N4 180°; C3-N4-O5-C6 -180°; N4-O5-C6-F7 -61°", "delta_e_kj_per_mol": 0.0}
{"conformer": "2", "shape": "C1-C2-C3-N4 0°; C3-N4-O5-C6 180°; N4-O5-C6-F7 -180°", "delta_e_kj_per_mol": 13.1}

### C=C/C=N\Oc1ccccc1

{"conformer": "1", "shape": "C1-C2-C3-N4 -180°; C3-N4-O5-C6 -180°; N4-O5-C6-C7 0°", "delta_e_kj_per_mol": 0.0}
{"conformer": "2", "shape": "C1-C2-C3-N4 -2°; C3-N4-O5-C6 177°; N4-O5-C6-C7 -13°", "delta_e_kj_per_mol": 12.1}